## Calculated heats of reaction (isolated molecules, 298.15 K, machine-learned potential, ±0.03 eV)

| reaction | ΔH (eV) | ΔG (eV) | log10 K |
| --- | --- | --- | --- |
| COC(=O)CC=CN=[N+]=[N-] + water (O) = [N-]=[N+]=NC=CCC(=O)O + methanol (CO) | 0.213 | 0.156 | -2.6 |
| [N-]=[N+]=NC=CC(Cl)C(=O)O + hydrogen chloride (Cl) = [N-]=[N+]=NC=CCC(=O)O + chlorine (ClCl) | 1.063 | 1.030 | -17.4 |
| [N-]=[N+]=NC1CC=CCC1CC(=O)O = [N-]=[N+]=NC=CCC(=O)O + 1,3-butadiene (C=CC=C) | 1.728 | 1.059 | -17.9 |
| acetic acid (CC(=O)O) + CC=CN=[N+]=[N-] = [N-]=[N+]=NC=CCC(=O)O + methane (C) | -0.059 | 0.055 | -0.9 |
| Cc1noc(CN)c1[N+](=O)[O-] + water (O) = Cc1cc(CN)on1 + nitric acid (O[N+](=O)[O-]) | 1.179 | 1.089 | -18.4 |
| NCc1cc(CCl)no1 + hydrogen chloride (Cl) = Cc1cc(CN)on1 + chlorine (ClCl) | 1.098 | 1.076 | -18.2 |
| Cc1noc(CN)c1Cl + hydrogen chloride (Cl) = Cc1cc(CN)on1 + chlorine (ClCl) | 1.134 | 1.114 | -18.8 |
| Cc1cc(C(N)Cl)on1 + hydrogen chloride (Cl) = Cc1cc(CN)on1 + chlorine (ClCl) | 1.373 | 1.336 | -22.6 |